## Electron affinities of radicals (calculated, isolated molecules, 298.15 K, ±0.5 kcal/mol)

radical: anion | electron affinity (kcal/mol)
- O=C1OC(C2CC2)C[C]1C1CC1: O=C1OC(C2CC2)C[C-]1C1CC1 | 36.6
- O=C1OC(C(F)(F)F)C[C]1O: O=C1OC(C(F)(F)F)C[C-]1O | 39.2
- O=C1OC(C2CC2)C[C]1CO: O=C1OC(C2CC2)C[C-]1CO | 45.6
- O=C1OC(C2CC2)C[C]1Cl: O=C1OC(C2CC2)C[C-]1Cl | 45.8
- O=C1OC(C(F)(F)F)C[C]1Cc1ccccc1: O=C1OC(C(F)(F)F)C[C-]1Cc1ccccc1 | 50.8
- O=C1OC(C(F)(F)F)C[C]1c1ccccc1: O=C1OC(C(F)(F)F)C[C-]1c1ccccc1 | 55.2
- [O]CC1CC(C2CC2)OC1=O: O=C1OC(C2CC2)CC1C[O-] | 57.0
- [O]C1CC(C(F)(F)F)OC1=O: O=C1OC(C(F)(F)F)CC1[O-] | 71.0